# Bond strengths (calculated, isolated molecules, 298.15 K, some bonds left out, machine-learned potential, ±0.02 eV)

## CC(=O)NCOC(=O)C(C)N

bond: radicals formed | bond dissociation enthalpy (eV)
- C-C: [CH3] + CC(N)C(=O)OCN[C]=O | 3.910
- C-N: C[C]=O + CC(N)C(=O)OC[NH] | 4.272
- C-N: CC([NH])=O + [CH2]OC(=O)C(C)N | 4.299
- C-O: CC(=O)NC[O] + CC(N)[C]=O | 4.349
- C-C: CC(=O)NCO[C]=O + C[CH]N | 3.776
- C-C: CC(=O)NCOC(=O)[CH]N + [CH3] | 3.062
- C-N: C[CH]C(=O)OCNC(C)=O + [NH2] | 3.455
- C-H: [CH2]C(=O)NCOC(=O)C(C)N + [H] | 4.306
- N-H: CC(=O)[N]COC(=O)C(C)N + [H] | 4.797
- C-H: CC(=O)N[CH]OC(=O)C(C)N + [H] | 4.260
- C-H: C[C](N)C(=O)OCNC(C)=O + [H] | 3.393
- C-H: [CH2]C(N)C(=O)OCNC(C)=O + [H] | 4.450
- N-H: CC(=O)NCOC(=O)C(C)[NH] + [H] | 4.394

## CC(=O)NCOC(=O)C(N)C(=O)O

- C-C: [CH3] + NC(C(=O)O)C(=O)OCN[C]=O | 3.876
- C-N: C[C]=O + [NH]COC(=O)C(N)C(=O)O | 4.326
- C-N: CC([NH])=O + [CH2]OC(=O)C(N)C(=O)O | 4.311
- C-O: [CH2]NC(C)=O + NC(C([O])=O)C(=O)O | 3.819
- C-O: CC(=O)NC[O] + NC([C]=O)C(=O)O | 4.384
- C-C: CC(=O)NCO[C]=O + N[CH]C(=O)O | 3.103
- C-N: CC(=O)NCOC(=O)[CH]C(=O)O + [NH2] | 3.526
- C-C: CC(=O)NCOC(=O)[CH]N + O=[C]O | 3.036
- C-O: CC(=O)NCOC(=O)C(N)[C]=O + [OH] | 4.732
- C-H: [CH2]C(=O)NCOC(=O)C(N)C(=O)O + [H] | 4.267
- N-H: CC(=O)[N]COC(=O)C(N)C(=O)O + [H] | 4.831
- C-H: CC(=O)N[CH]OC(=O)C(N)C(=O)O + [H] | 4.339
- C-H: CC(=O)NCOC(=O)[C](N)C(=O)O + [H] | 3.226
- N-H: CC(=O)NCOC(=O)C([NH])C(=O)O + [H] | 4.473